Conformers of CN(/C=C/C(C)(C)C)Cc1ccc(C#N)cc1 (computed, gas phase, atoms numbered as in the SMILES, hydrogens last, from a machine-learned potential, ±0.1 kcal/mol)

{"conformer": "1", "shape": "C1-N2-C3-C4 -8°; C3-C4-C5-C6 -124°; C1-N2-C9-C10 68°; N2-C9-C10-C11 -141°", "relative_energy_kcal_per_mol": 0.00}
{"conformer": "2", "shape": "C1-N2-C3-C4 6°; C3-C4-C5-C6 -116°; C1-N2-C9-C10 61°; N2-C9-C10-C11 68°", "relative_energy_kcal_per_mol": 0.11}
{"conformer": "3", "shape": "C1-N2-C3-C4 144°; C3-C4-C5-C6 126°; C1-N2-C9-C10 152°; N2-C9-C10-C11 157°", "relative_energy_kcal_per_mol": 0.12}
{"conformer": "4", "shape": "C1-N2-C3-C4 6°; C3-C4-C5-C6 -116°; C1-N2-C9-C10 59°; N2-C9-C10-C11 -129°", "relative_energy_kcal_per_mol": 0.22}